Bond lengths and angles (calculated, isolated molecules, atoms numbered as in the SMILES, hydrogens last)

CC(C)[C@@]1(C(=O)CN2CCCC[C@@H]2C#N)CCC[C@@H]2CNC[C@@H]21:

| bond | length (Å) |
| --- | --- |
| C1-C2 | 1.527 |
| C2-C3 | 1.527 |
| C2-C4 | 1.563 |
| C4-C5 | 1.538 |
| C5=O6 | 1.214 |
| C5-C7 | 1.528 |
| C7-N8 | 1.460 |
| N8-C9 | 1.468 |
| C9-C10 | 1.532 |
| C10-C11 | 1.522 |
| C11-C12 | 1.531 |
| C12-C13 | 1.542 |
| C13-C14 | 1.486 |
| C14#N15 | 1.157 |
| C4-C16 | 1.537 |
| C16-C17 | 1.524 |
| C17-C18 | 1.521 |
| C18-C19 | 1.523 |
| C19-C20 | 1.526 |
| C20-N21 | 1.470 |
| N21-C22 | 1.473 |
| C22-C23 | 1.545 |
| C23-C4 | 1.551 |
| C13-N8 | 1.456 |
| C23-C19 | 1.540 |
| C1-H24 | 1.090 |
| C1-H25 | 1.090 |
| C1-H26 | 1.090 |
| C2-H27 | 1.093 |
| C3-H28 | 1.088 |
| C3-H29 | 1.091 |
| C3-H30 | 1.088 |
| C7-H31 | 1.089 |
| C7-H32 | 1.098 |
| C9-H33 | 1.092 |
| C9-H34 | 1.099 |
| C10-H35 | 1.091 |
| C10-H36 | 1.089 |
| C11-H37 | 1.091 |
| C11-H38 | 1.089 |
| C12-H39 | 1.089 |
| C12-H40 | 1.090 |
| C13-H41 | 1.088 |
| C16-H42 | 1.092 |
| C16-H43 | 1.089 |
| C17-H44 | 1.091 |
| C17-H45 | 1.091 |
| C18-H46 | 1.095 |
| C18-H47 | 1.092 |
| C19-H48 | 1.089 |
| C20-H49 | 1.093 |
| C20-H50 | 1.090 |
| N21-H51 | 1.008 |
| C22-H52 | 1.093 |
| C22-H53 | 1.091 |
| C23-H54 | 1.095 |

| angle | value (degrees) |
| --- | --- |
| C1-C2-C3 | 109.3 |
| C1-C2-C4 | 112.1 |
| C3-C2-C4 | 116.6 |
| C2-C4-C5 | 104.9 |
| C2-C4-C16 | 114.7 |
| C2-C4-C23 | 111.5 |
| C5-C4-C16 | 107.6 |
| C5-C4-C23 | 107.0 |
| C16-C4-C23 | 110.7 |
| C4-C5-O6 | 122.4 |
| C4-C5-C7 | 119.0 |
| O6-C5-C7 | 118.6 |
| C5-C7-N8 | 109.4 |
| C7-N8-C9 | 110.9 |

CC(C)[C@@]1(C(=O)CN2CCCC[C@@H]2C#N)CCC[C@@H]2CNC[C@H]21:

| bond | length (Å) |
| --- | --- |
| C1-C2 | 1.532 |
| C2-C3 | 1.529 |
| C2-C4 | 1.569 |
| C4-C5 | 1.534 |
| C5=O6 | 1.210 |
| C5-C7 | 1.524 |
| C7-N8 | 1.449 |
| N8-C9 | 1.466 |
| C9-C10 | 1.518 |
| C10-C11 | 1.523 |
| C11-C12 | 1.522 |
| C12-C13 | 1.528 |
| C13-C14 | 1.490 |
| C14#N15 | 1.157 |
| C4-C16 | 1.550 |
| C16-C17 | 1.528 |
| C17-C18 | 1.524 |
| C18-C19 | 1.513 |
| C19-C20 | 1.526 |
| C20-N21 | 1.480 |
| N21-C22 | 1.476 |
| C22-C23 | 1.528 |
| C23-C4 | 1.542 |
| C13-N8 | 1.456 |
| C23-C19 | 1.529 |
| C1-H24 | 1.093 |
| C1-H25 | 1.087 |
| C1-H26 | 1.090 |
| C2-H27 | 1.092 |
| C3-H28 | 1.090 |
| C3-H29 | 1.090 |
| C3-H30 | 1.087 |
| C7-H31 | 1.090 |
| C7-H32 | 1.102 |
| C9-H33 | 1.085 |
| C9-H34 | 1.103 |
| C10-H35 | 1.092 |
| C10-H36 | 1.090 |
| C11-H37 | 1.093 |
| C11-H38 | 1.090 |
| C12-H39 | 1.090 |
| C12-H40 | 1.091 |
| C13-H41 | 1.091 |
| C16-H42 | 1.090 |
| C16-H43 | 1.096 |
| C17-H44 | 1.091 |
| C17-H45 | 1.093 |
| C18-H46 | 1.092 |
| C18-H47 | 1.095 |
| C19-H48 | 1.097 |
| C20-H49 | 1.094 |
| C20-H50 | 1.090 |
| N21-H51 | 1.009 |
| C22-H52 | 1.092 |
| C22-H53 | 1.086 |
| C23-H54 | 1.098 |

| angle | value (degrees) |
| --- | --- |
| C1-C2-C3 | 108.7 |
| C1-C2-C4 | 112.4 |
| C3-C2-C4 | 116.3 |
| C2-C4-C5 | 109.0 |
| C2-C4-C16 | 113.6 |
| C2-C4-C23 | 111.3 |
| C5-C4-C16 | 107.6 |
| C5-C4-C23 | 108.3 |
| C16-C4-C23 | 106.8 |
| C4-C5-O6 | 121.8 |
| C4-C5-C7 | 117.3 |
| O6-C5-C7 | 120.9 |
| C5-C7-N8 | 113.5 |
| C7-N8-C9 | 112.0 |

CC(C)[C@@]1(C(=O)CN2CCCC[C@@H]2C#N)CCC[C@H]2CNC[C@@H]21:

| bond | length (Å) |
| --- | --- |
| C1-C2 | 1.527 |
| C2-C3 | 1.527 |
| C2-C4 | 1.558 |
| C4-C5 | 1.537 |
| C5=O6 | 1.215 |
| C5-C7 | 1.528 |
| C7-N8 | 1.450 |
| N8-C9 | 1.462 |
| C9-C10 | 1.519 |
| C10-C11 | 1.523 |
| C11-C12 | 1.522 |
| C12-C13 | 1.530 |
| C13-C14 | 1.469 |
| C14#N15 | 1.157 |
| C4-C16 | 1.543 |
| C16-C17 | 1.536 |
| C17-C18 | 1.533 |
| C18-C19 | 1.515 |
| C19-C20 | 1.516 |
| C20-N21 | 1.466 |
| N21-C22 | 1.468 |
| C22-C23 | 1.544 |
| C23-C4 | 1.538 |
| C13-N8 | 1.463 |
| C23-C19 | 1.533 |
| C1-H24 | 1.090 |
| C1-H25 | 1.090 |
| C1-H26 | 1.089 |
| C2-H27 | 1.095 |
| C3-H28 | 1.090 |
| C3-H29 | 1.089 |
| C3-H30 | 1.090 |
| C7-H31 | 1.094 |
| C7-H32 | 1.092 |
| C9-H33 | 1.099 |
| C9-H34 | 1.091 |
| C10-H35 | 1.092 |
| C10-H36 | 1.091 |
| C11-H37 | 1.090 |
| C11-H38 | 1.094 |
| C12-H39 | 1.090 |
| C12-H40 | 1.091 |
| C13-H41 | 1.098 |
| C16-H42 | 1.092 |
| C16-H43 | 1.089 |
| C17-H44 | 1.091 |
| C17-H45 | 1.091 |
| C18-H46 | 1.095 |
| C18-H47 | 1.091 |
| C19-H48 | 1.094 |
| C20-H49 | 1.089 |
| C20-H50 | 1.101 |
| N21-H51 | 1.009 |
| C22-H52 | 1.089 |
| C22-H53 | 1.096 |
| C23-H54 | 1.094 |

| angle | value (degrees) |
| --- | --- |
| C1-C2-C3 | 109.5 |
| C1-C2-C4 | 113.0 |
| C3-C2-C4 | 113.2 |
| C2-C4-C5 | 106.6 |
| C2-C4-C16 | 112.4 |
| C2-C4-C23 | 111.7 |
| C5-C4-C16 | 108.7 |
| C5-C4-C23 | 112.5 |
| C16-C4-C23 | 105.0 |
| C4-C5-O6 | 121.1 |
| C4-C5-C7 | 119.2 |
| O6-C5-C7 | 119.7 |
| C5-C7-N8 | 116.8 |
| C7-N8-C9 | 113.6 |

CC(C)[C@@]1(C(=O)O)CCC[C@@H](Cl)C1:

| bond | length (Å) |
| --- | --- |
| C1-C2 | 1.526 |
| C2-C3 | 1.527 |
| C2-C4 | 1.558 |
| C4-C5 | 1.520 |
| C5=O6 | 1.204 |
| C5-O7 | 1.352 |
| C4-C8 | 1.538 |
| C8-C9 | 1.524 |
| C9-C10 | 1.526 |
| C10-C11 | 1.516 |
| C11-Cl12 | 1.798 |
| C11-C13 | 1.521 |
| C13-C4 | 1.535 |
| C1-H14 | 1.088 |
| C1-H15 | 1.090 |
| C1-H16 | 1.090 |
| C2-H17 | 1.093 |
| C3-H18 | 1.090 |
| C3-H19 | 1.090 |
| C3-H20 | 1.089 |
| O7-H21 | 0.965 |
| C8-H22 | 1.091 |
| C8-H23 | 1.090 |
| C9-H24 | 1.094 |
| C9-H25 | 1.090 |
| C10-H26 | 1.089 |
| C10-H27 | 1.093 |
| C11-H28 | 1.086 |
| C13-H29 | 1.091 |
| C13-H30 | 1.088 |

| angle | value (degrees) |
| --- | --- |
| C1-C2-C3 | 109.2 |
| C1-C2-C4 | 113.3 |
| C3-C2-C4 | 112.6 |
| C2-C4-C5 | 106.6 |
| C2-C4-C8 | 110.6 |
| C2-C4-C13 | 112.1 |
| C5-C4-C8 | 108.6 |
| C5-C4-C13 | 109.3 |
| C8-C4-C13 | 109.5 |
| C4-C5-O6 | 126.3 |
| C4-C5-O7 | 112.1 |
| O6-C5-O7 | 121.5 |
| C4-C8-C9 | 111.9 |
| C8-C9-C10 | 110.6 |

CC(C)[C@@]1(C(=O)O)CCN(P(C)C)N1:

| bond | length (Å) |
| --- | --- |
| C1-C2 | 1.525 |
| C2-C3 | 1.527 |
| C2-C4 | 1.540 |
| C4-C5 | 1.536 |
| C5=O6 | 1.201 |
| C5-O7 | 1.337 |
| C4-C8 | 1.547 |
| C8-C9 | 1.534 |
| C9-N10 | 1.463 |
| N10-P11 | 1.710 |
| P11-C12 | 1.841 |
| P11-C13 | 1.826 |
| N10-N14 | 1.433 |
| N14-C4 | 1.476 |
| C1-H15 | 1.088 |
| C1-H16 | 1.090 |
| C1-H17 | 1.088 |
| C2-H18 | 1.097 |
| C3-H19 | 1.089 |
| C3-H20 | 1.090 |
| C3-H21 | 1.089 |
| O7-H22 | 0.975 |
| C8-H23 | 1.087 |
| C8-H24 | 1.089 |
| C9-H25 | 1.087 |
| C9-H26 | 1.099 |
| C12-H27 | 1.090 |
| C12-H28 | 1.091 |
| C12-H29 | 1.090 |
| C13-H30 | 1.090 |
| C13-H31 | 1.090 |
| C13-H32 | 1.088 |
| N14-H33 | 1.023 |

| angle | value (degrees) |
| --- | --- |
| C1-C2-C3 | 110.1 |
| C1-C2-C4 | 112.4 |
| C3-C2-C4 | 112.5 |
| C2-C4-C5 | 109.9 |
| C2-C4-C8 | 113.5 |
| C2-C4-N14 | 110.3 |
| C5-C4-C8 | 110.4 |
| C5-C4-N14 | 107.2 |
| C8-C4-N14 | 105.3 |
| C4-C5-O6 | 122.9 |
| C4-C5-O7 | 114.8 |
| O6-C5-O7 | 122.2 |
| C4-C8-C9 | 103.7 |
| C8-C9-N10 | 102.8 |

CC(C)[C@@]1(C(=O)O)O[C@@H](N)[C@](Br)(/C=C/c2ccccn2)S1:

| bond | length (Å) |
| --- | --- |
| C1-C2 | 1.521 |
| C2-C3 | 1.528 |
| C2-C4 | 1.532 |
| C4-C5 | 1.529 |
| C5=O6 | 1.200 |
| C5-O7 | 1.346 |
| C4-O8 | 1.387 |
| O8-C9 | 1.436 |
| C9-N10 | 1.411 |
| C9-C11 | 1.539 |
| C11-Br12 | 1.997 |
| C11-C13 | 1.490 |
| C13=C14 | 1.337 |
| C14-C15 | 1.468 |
| C15:C16 | 1.399 |
| C16:C17 | 1.384 |
| C17:C18 | 1.390 |
| C18:C19 | 1.388 |
| C19:N20 | 1.334 |
| C11-S21 | 1.799 |
| S21-C4 | 1.866 |
| N20:C15 | 1.342 |
| C1-H22 | 1.088 |
| C1-H23 | 1.089 |
| C1-H24 | 1.089 |
| C2-H25 | 1.091 |
| C3-H26 | 1.089 |
| C3-H27 | 1.090 |
| C3-H28 | 1.089 |
| O7-H29 | 0.966 |
| C9-H30 | 1.092 |
| N10-H31 | 1.010 |
| N10-H32 | 1.011 |
| C13-H33 | 1.083 |
| C14-H34 | 1.081 |
| C16-H35 | 1.080 |
| C17-H36 | 1.081 |
| C18-H37 | 1.080 |
| C19-H38 | 1.082 |

| angle | value (degrees) |
| --- | --- |
| C1-C2-C3 | 110.8 |
| C1-C2-C4 | 111.8 |
| C3-C2-C4 | 109.6 |
| C2-C4-C5 | 111.6 |
| C2-C4-O8 | 110.1 |
| C2-C4-S21 | 113.2 |
| C5-C4-O8 | 110.6 |
| C5-C4-S21 | 104.7 |
| O8-C4-S21 | 106.4 |
| C4-C5-O6 | 125.2 |
| C4-C5-O7 | 111.2 |
| O6-C5-O7 | 123.6 |
| C4-O8-C9 | 111.2 |
| O8-C9-N10 | 111.7 |